## Bond strengths (calculated, gas phase, 298.15 K, from a machine-learned potential, ±0.5 kcal/mol)

### CC(C)(C)C(O)(C#N)Cc1ccco1

bond: radicals formed; bond dissociation enthalpy (kcal/mol)
C-C: CC(C)(C)[C](O)C#N + [CH2]c1ccco1; 62.2
C-C: tert-butyl radical, C[C](C)C + N#C[C](O)Cc1ccco1; 75.8
C-O: CC(C)(C)[C](C#N)Cc1ccco1 + hydroxyl radical, [OH]; 86.4
C-C: methyl radical, [CH3] + C[C](C)C(O)(C#N)Cc1ccco1; 86.8
C-H: CC(C)(C)C(O)(C#N)[CH]c1ccco1 + hydrogen atom, [H]; 88.1
C-H: [CH2]C(C)(C)C(O)(C#N)Cc1ccco1 + hydrogen atom, [H]; 101.6
O-H: CC(C)(C)C([O])(C#N)Cc1ccco1 + hydrogen atom, [H]; 108.6
C-C: CC(C)(C)[C](O)Cc1ccco1 + [C]#N; 113.5
C-C: [CH2]C(O)(C#N)C(C)(C)C + [c]1ccco1; 113.8
C-H: CC(C)(C)C(O)(C#N)Cc1c[c]co1 + hydrogen atom, [H]; 120.3
C-H: CC(C)(C)C(O)(C#N)Cc1cc[c]o1 + hydrogen atom, [H]; 120.3
C-H: CC(C)(C)C(O)(C#N)Cc1[c]cco1 + hydrogen atom, [H]; 120.5

### CC(C)C(C)(O)C#N

C-C: isopropyl radical, C[CH]C + C[C](O)C#N; 75.7
C-C: CC(C)[C](O)C#N + methyl radical, [CH3]; 77.8
C-O: C[C](C#N)C(C)C + hydroxyl radical, [OH]; 85.1
C-C: methyl radical, [CH3] + C[CH]C(C)(O)C#N; 89.4
C-H: C[C](C)C(C)(O)C#N + hydrogen atom, [H]; 97.7
C-H: [CH2]C(C)C(C)(O)C#N + hydrogen atom, [H]; 101.3
C-H: [CH2]C(O)(C#N)C(C)C + hydrogen atom, [H]; 102.8
O-H: CC(C)C(C)([O])C#N + hydrogen atom, [H]; 107.2
C-C: C[C](O)C(C)C + [C]#N; 114.1